**Conformers, computed (gas phase, atoms numbered as in the SMILES, hydrogens last, ±0.4 kJ/mol)**

CS(=O)(=O)c1coc(C(N)=O)n1

{"conformer": "1", "shape": "C1-S2-C5-C6 118°; O7-C8-C9-N10 178°; C8-C9-N10-H17 -5°", "delta_e_kj_per_mol": 0.0}
{"conformer": "2", "shape": "C1-S2-C5-C6 -128°; O7-C8-C9-N10 -4°; C8-C9-N10-H17 -2°", "delta_e_kj_per_mol": 13.4}

COC(C)(C)[C@H]1S[C@H](F)[C@H](NS(=O)(=O)c2cnc[nH]2)S1

{"conformer": "1", "shape": "C1-O2-C3-C4 -51°; O2-C3-C6-S7 55°; C8-C10-N11-S12 89°; C10-N11-S12-O13 -166°; N11-S12-C15-C16 -104°", "delta_e_kj_per_mol": 0.0}
{"conformer": "2", "shape": "C1-O2-C3-C4 49°; O2-C3-C6-S7 171°; C8-C10-N11-S12 93°; C10-N11-S12-O13 -175°; N11-S12-C15-C16 95°", "delta_e_kj_per_mol": 1.9}
{"conformer": "3", "shape": "C1-O2-C3-C4 175°; O2-C3-C6-S7 -174°; C8-C10-N11-S12 92°; C10-N11-S12-O13 -176°; N11-S12-C15-C16 95°", "delta_e_kj_per_mol": 5.9}
{"conformer": "4", "shape": "C1-O2-C3-C4 49°; O2-C3-C6-S7 171°; C8-C10-N11-S12 87°; C10-N11-S12-O13 -168°; N11-S12-C15-C16 49°", "delta_e_kj_per_mol": 6.1}
{"conformer": "5", "shape": "C1-O2-C3-C4 -172°; O2-C3-C6-S7 49°; C8-C10-N11-S12 142°; C10-N11-S12-O13 166°; N11-S12-C15-C16 -53°", "delta_e_kj_per_mol": 8.6}

COC(C)(C)[C@H]1S[C@@H](F)[C@H](NS(=O)(=O)c2cnc[nH]2)S1

{"conformer": "1", "shape": "C1-O2-C3-C4 -73°; O2-C3-C6-S7 179°; C8-C10-N11-S12 93°; C10-N11-S12-O13 178°; N11-S12-C15-C16 -88°", "delta_e_kj_per_mol": 0.0}
{"conformer": "2", "shape": "C1-O2-C3-C4 75°; O2-C3-C6-S7 63°; C8-C10-N11-S12 83°; C10-N11-S12-O13 -167°; N11-S12-C15-C16 57°", "delta_e_kj_per_mol": 5.2}
{"conformer": "3", "shape": "C1-O2-C3-C4 51°; O2-C3-C6-S7 179°; C8-C10-N11-S12 92°; C10-N11-S12-O13 159°; N11-S12-C15-C16 -53°", "delta_e_kj_per_mol": 6.7}
{"conformer": "4", "shape": "C1-O2-C3-C4 -46°; O2-C3-C6-S7 58°; C8-C10-N11-S12 94°; C10-N11-S12-O13 -49°; N11-S12-C15-C16 -88°", "delta_e_kj_per_mol": 7.9}
{"conformer": "5", "shape": "C1-O2-C3-C4 76°; O2-C3-C6-S7 63°; C8-C10-N11-S12 77°; C10-N11-S12-O13 43°; N11-S12-C15-C16 109°", "delta_e_kj_per_mol": 8.5}

CC(=O)/C=C/C=C/C=C\CC(C)=O

{"conformer": "1", "shape": "C1-C2-C4-C5 -1°; C4-C5-C6-C7 180°; C6-C7-C8-C9 -179°; C8-C9-C10-C11 -75°; C9-C10-C11-C12 -72°", "delta_e_kj_per_mol": 0.0}
{"conformer": "2", "shape": "C1-C2-C4-C5 1°; C4-C5-C6-C7 -179°; C6-C7-C8-C9 -180°; C8-C9-C10-C11 -74°; C9-C10-C11-C12 -69°", "delta_e_kj_per_mol": 0.0}
{"conformer": "3", "shape": "C1-C2-C4-C5 -1°; C4-C5-C6-C7 179°; C6-C7-C8-C9 179°; C8-C9-C10-C11 108°; C9-C10-C11-C12 -83°", "delta_e_kj_per_mol": 1.5}
{"conformer": "4", "shape": "C1-C2-C4-C5 -1°; C4-C5-C6-C7 180°; C6-C7-C8-C9 -180°; C8-C9-C10-C11 142°; C9-C10-C11-C12 -170°", "delta_e_kj_per_mol": 2.6}
{"conformer": "5", "shape": "C1-C2-C4-C5 179°; C4-C5-C6-C7 -180°; C6-C7-C8-C9 -179°; C8-C9-C10-C11 -77°; C9-C10-C11-C12 -71°", "delta_e_kj_per_mol": 3.3}